Tautomeric equilibria (calculated, gas phase, 298.15 K, from a machine-learned potential, ±0.5 kcal/mol):

tautomer A	tautomer B	ΔH (A to B) (kcal/mol)	ΔG (A to B) (kcal/mol)	B at equilibrium (%)
CC=C(O)N(C)COC(C)=O	CCC(=O)N(C)COC(C)=O	-20.6	-22.1	>99
C=C(O)OCN(C)C(O)=CC	CCC(=O)N(C)COC(C)=O	-49.3	-51.2	>99
C=C(O)OCN(C)C(=O)CC	CCC(=O)N(C)COC(C)=O	-24.3	-26.0	>99
COC(=O)C(O)C(O)=CO	COC(=O)C(O)C(=O)CO	-5.9	-6.0	>99
COC(O)=C(O)C(O)C=O	COC(=O)C(O)C(=O)CO	-25.5	-25.8	>99
COC(O)C(=O)C(=O)CO	COC(=O)C(O)C(=O)CO	-18.3	-17.7	>99
COC(=O)C(O)C(O)C=O	COC(=O)C(O)C(=O)CO	-0.3	-0.4	67
C=C(O)NCC(CN)OC(=C)O	CC(=O)NCC(CN)OC(C)=O	-51.0	-52.3	>99
CC(=O)OC(CN)CN=C(C)O	CC(=O)NCC(CN)OC(C)=O	-15.1	-14.7	>99
C=C(O)OC(CN)CN=C(C)O	CC(=O)NCC(CN)OC(C)=O	-42.3	-43.5	>99
C=C(O)NCC(CN)OC(C)=O	CC(=O)NCC(CN)OC(C)=O	-27.2	-27.0	>99
NN=c1cn[nH][nH]1	NNc1cn[nH]n1	-18.3	-18.8	>99
NNc1cnn[nH]1	NNc1cn[nH]n1	-5.3	-5.4	>99
N=NC1=CNNN1	NNc1cn[nH]n1	-48.0	-48.4	>99
NNc1c[nH]nn1	NNc1cn[nH]n1	-4.3	-4.3	>99
C=C(O)Oc1cccc(S(=O)(=O)NC)c1	CNS(=O)(=O)c1cccc(OC(C)=O)c1	-25.8	-26.2	>99